Heats of reaction (calculated, gas phase, 298.15 K, ±3 kJ/mol)

| reaction | ΔH (kJ/mol) | Gibbs energy of reaction (kJ/mol) |
| --- | --- | --- |
| O=C(NCCl)OCS + chlorine (ClCl) = O=C(NCCl)OC(S)Cl + hydrogen chloride (Cl) | -100 | -99 |
| O=C(NCCl)OCS + chlorine (ClCl) = O=C(NC(Cl)Cl)OCS + hydrogen chloride (Cl) | -105 | -102 |
| O=C(NCCl)OC[N+](=O)[O-] + water (O) = O=C(NCO)OC[N+](=O)[O-] + hydrogen chloride (Cl) | 3 | 6 |
| O=C(NCCl)OC[N+](=O)[O-] + 3 hydrogen ([H][H]) = NCOC(=O)NCCl + 2 water (O) | -466 | -452 |